Calculated tautomers (gas phase, 298.15 K, ±0.4 kcal/mol)

tautomer A: tautomer B; ΔH (A to B) (kcal/mol); ΔG (A to B) (kcal/mol)
COC(O)=NCBr: COC(=O)NCBr; -18.7; -19.2
COC(O)=NCC(C)(C)C: COC(=O)NCC(C)(C)C; -19.1; -19.4